**Reaction enthalpies from bond strengths (calculated, gas phase, 298.15 K, bond dissociation enthalpies in kJ/mol, machine-learned potential, ±2 kJ/mol)**

CC(=O)NC1CCCC(Br)C1 + hydrogen fluoride (F) → CC(=O)NC1CCCC(F)C1 + hydrogen bromide (Br); broken C-Br in CC(=O)NC1CCCC(Br)C1 300, F-H in hydrogen fluoride (F) 570; formed C-F in CC(=O)NC1CCCC(F)C1 480, Br-H in hydrogen bromide (Br) 365; ΔH 870 - 845 = 25 kJ/mol

C=CN1CC(OC)CC1=O + methane (C) → C=CN1CC(C)CC1=O + methanol (CO); broken C-O in C=CN1CC(OC)CC1=O 353, C-H in methane (C) 438; formed C-C in C=CN1CC(C)CC1=O 368, O-H in methanol (CO) 438; ΔH 791 - 806 = -15 kJ/mol

C=CC(N)C(=O)OCCc1ccccc1 + hydrogen bromide (Br) → NC(Br)C(=O)OCCc1ccccc1 + ethylene (C=C); broken C-C in C=CC(N)C(=O)OCCc1ccccc1 338, Br-H in hydrogen bromide (Br) 365; formed C-Br in NC(Br)C(=O)OCCc1ccccc1 225, C-H in ethylene (C=C) 462; ΔH 703 - 687 = 16 kJ/mol